Conformers of CC(=O)Oc1cccc(C(=O)NCN(C)C)c1, calculated (isolated molecules, atoms numbered as in the SMILES, hydrogens last, machine-learned potential, ±0.1 kcal/mol)

| conformer | shape | ΔE (kcal/mol) |
| --- | --- | --- |
| 1 | C1-C2-O4-C5 -179°; C2-O4-C5-C6 133°; C8-C9-C10-O11 28°; C9-C10-N12-C13 -178°; C10-N12-C13-N14 99° | 0.00 |
| 2 | C1-C2-O4-C5 179°; C2-O4-C5-C6 -131°; C8-C9-C10-O11 -28°; C9-C10-N12-C13 174°; C10-N12-C13-N14 -109° | 0.85 |
| 3 | C1-C2-O4-C5 -178°; C2-O4-C5-C6 -58°; C8-C9-C10-O11 -153°; C9-C10-N12-C13 -173°; C10-N12-C13-N14 110° | 1.23 |
| 4 | C1-C2-O4-C5 179°; C2-O4-C5-C6 105°; C8-C9-C10-O11 151°; C9-C10-N12-C13 175°; C10-N12-C13-N14 -112° | 1.43 |
| 5 | C1-C2-O4-C5 178°; C2-O4-C5-C6 -69°; C8-C9-C10-O11 -26°; C9-C10-N12-C13 175°; C10-N12-C13-N14 -111° | 1.52 |